Electron affinities of radicals, computed (isolated molecules, 298.15 K, ±0.02 eV)

radical: anion | electron affinity (eV)
- [O]c1ccc(O)c(O)c1: [O-]c1ccc(O)c(O)c1 | 2.007
- [O]c1ccc(O)cc1O: [O-]c1ccc(O)cc1O | 2.111
- [O]c1cc(O)ccc1O: [O-]c1cc(O)ccc1O | 2.315
- [O]c1ccc2n[nH]cc2n1: [O-]c1ccc2n[nH]cc2n1 | 2.657
- [O]c1cccc(C=Nc2cccc3ncncc23)c1: [O-]c1cccc(C=Nc2cccc3ncncc23)c1 | 2.821
- [O]c1cccc(CCl)c1OC(F)(F)F: [O-]c1cccc(CCl)c1OC(F)(F)F | 2.929
- Oc1ccc2c(n1)=C[N]N=2: Oc1ccc2n[n-]cc2n1 | 3.088